Conformers (computed, isolated molecules, atoms numbered as in the SMILES, hydrogens last, ±0.4 kJ/mol)

**C[Si](C)(C)CC(=O)[C@H](O)S(C)(=O)=O**

conformer: shape | ΔE (kJ/mol)
1: C1-Si2-C5-C6 64°; Si2-C5-C6-O7 -85°; C5-C6-C8-O9 -173°; C6-C8-O9-H26 -10°; C6-C8-S10-C11 165°; hydrogen bond O9-H···O7 1.92 Å | 0.00
2: C1-Si2-C5-C6 -51°; Si2-C5-C6-O7 -83°; C5-C6-C8-O9 -160°; C6-C8-O9-H26 -13°; C6-C8-S10-C11 70°; hydrogen bond O9-H···O7 1.96 Å | 4.92

**N#CCCC(=O)O/N=C/Cc1ccccc1**

1: C2-C3-C4-C5 -179°; C3-C4-C5-O6 1°; C4-C5-O7-N8 1°; C5-O7-N8-C9 -180°; N8-C9-C10-C11 -116° | 0.00
2: C2-C3-C4-C5 179°; C3-C4-C5-O6 -3°; C4-C5-O7-N8 179°; C5-O7-N8-C9 -179°; N8-C9-C10-C11 -115° | 0.51
3: C2-C3-C4-C5 179°; C3-C4-C5-O6 -3°; C4-C5-O7-N8 175°; C5-O7-N8-C9 171°; N8-C9-C10-C11 116° | 0.60
4: C2-C3-C4-C5 71°; C3-C4-C5-O6 20°; C4-C5-O7-N8 -176°; C5-O7-N8-C9 -173°; N8-C9-C10-C11 -115° | 3.43
5: C2-C3-C4-C5 72°; C3-C4-C5-O6 21°; C4-C5-O7-N8 -174°; C5-O7-N8-C9 -170°; N8-C9-C10-C11 116° | 3.94

**N#CCCC(=O)O/N=C\Cc1ccccc1**

1: C2-C3-C4-C5 -179°; C3-C4-C5-O6 -1°; C4-C5-O7-N8 2°; C5-O7-N8-C9 -178°; N8-C9-C10-C11 -97° | 0.00
2: C2-C3-C4-C5 180°; C3-C4-C5-O6 0°; C4-C5-O7-N8 1°; C5-O7-N8-C9 180°; N8-C9-C10-C11 -99° | 0.02
3: C2-C3-C4-C5 -73°; C3-C4-C5-O6 -8°; C4-C5-O7-N8 3°; C5-O7-N8-C9 -177°; N8-C9-C10-C11 -100° | 3.74
4: C2-C3-C4-C5 -71°; C3-C4-C5-O6 -5°; C4-C5-O7-N8 3°; C5-O7-N8-C9 180°; N8-C9-C10-C11 104° | 3.74
5: C2-C3-C4-C5 -180°; C3-C4-C5-O6 0°; C4-C5-O7-N8 -179°; C5-O7-N8-C9 -178°; N8-C9-C10-C11 -114° | 4.49

**CC(=O)OCCCCC(C)(C)C**

1: C1-C2-O4-C5 -180°; C2-O4-C5-C6 178°; O4-C5-C6-C7 -64°; C5-C6-C7-C8 -178°; C6-C7-C8-C9 180° | 0.00
2: C1-C2-O4-C5 -179°; C2-O4-C5-C6 83°; O4-C5-C6-C7 60°; C5-C6-C7-C8 179°; C6-C7-C8-C9 179° | 0.53
3: C1-C2-O4-C5 -179°; C2-O4-C5-C6 84°; O4-C5-C6-C7 178°; C5-C6-C7-C8 -179°; C6-C7-C8-C9 -180° | 0.56
4: C1-C2-O4-C5 -180°; C2-O4-C5-C6 -179°; O4-C5-C6-C7 -180°; C5-C6-C7-C8 180°; C6-C7-C8-C9 180° | 0.88
5: C1-C2-O4-C5 179°; C2-O4-C5-C6 -102°; O4-C5-C6-C7 65°; C5-C6-C7-C8 179°; C6-C7-C8-C9 179° | 1.01

**COc1ccc(CC(=O)NC[C@H]2CO2)cc1**

1: C1-O2-C3-C4 -180°; C5-C6-C7-C8 -107°; C6-C7-C8-O9 -95°; C7-C8-N10-C11 -165°; C8-N10-C11-C12 105° | 0.00
2: C1-O2-C3-C4 0°; C5-C6-C7-C8 -86°; C6-C7-C8-O9 175°; C7-C8-N10-C11 176°; C8-N10-C11-C12 -86° | 2.44
3: C1-O2-C3-C4 0°; C5-C6-C7-C8 -116°; C6-C7-C8-O9 -109°; C7-C8-N10-C11 180°; C8-N10-C11-C12 -92° | 9.04

**O=C[C@](O)(c1cccc2ncncc12)n1ccnn1**

1: O1-C2-C3-O4 3°; C2-C3-O4-H21 6°; C2-C3-C5-C6 110°; C2-C3-N15-C16 166°; hydrogen bond O4-H···O1 1.96 Å | 0.00
2: O1-C2-C3-O4 -6°; C2-C3-O4-H21 19°; C2-C3-C5-C6 -110°; C2-C3-N15-C16 -151°; hydrogen bond O4-H···O1 2.04 Å | 2.68